Molecules relaxed and distorted, computed positions (Å). Atoms in the order of the SMILES, hydrogens last

C=CCSC(=O)CC(C)C

Relaxed:
Positions:
C1 3.465 1.205 -2.447
C2 2.692 0.400 -1.721
C3 2.993 0.023 -0.309
S4 1.729 0.617 0.847
C5 0.508 -0.643 0.607
O6 0.653 -1.561 -0.166
C7 -0.726 -0.461 1.459
C8 -2.010 -0.575 0.637
C9 -2.099 0.543 -0.393
C10 -3.220 -0.561 1.562
H11 3.216 1.450 -3.469
H12 4.369 1.637 -2.036
H13 1.791 -0.029 -2.143
H14 3.030 -1.060 -0.189
H15 3.934 0.457 0.025
H16 -0.686 0.501 1.975
H17 -0.698 -1.246 2.219
H18 -1.974 -1.533 0.114
H19 -2.130 1.516 0.100
H20 -1.244 0.535 -1.070
H21 -3.003 0.442 -0.993
H22 -3.177 -1.374 2.287
H23 -3.270 0.380 2.113
H24 -4.143 -0.662 0.992

1.491 eV higher:
Positions:
C1 3.455 1.210 -2.429
C2 2.773 0.383 -1.744
C3 2.985 0.107 -0.368
S4 1.802 0.635 0.783
C5 0.496 -0.615 0.596
O6 0.617 -1.559 -0.286
C7 -0.684 -0.480 1.474
C8 -2.045 -0.657 0.595
C9 -2.126 0.501 -0.463
C10 -3.208 -0.539 1.547
H11 3.238 1.429 -3.457
H12 4.318 1.679 -2.034
H13 1.817 -0.060 -2.240
H14 3.002 -0.997 -0.206
H15 3.975 0.478 -0.025
H16 -0.709 0.517 1.937
H17 -0.657 -1.222 2.229
H18 -1.913 -1.634 0.127
H19 -2.114 1.497 0.085
H20 -1.232 0.534 -0.960
H21 -2.956 0.474 -1.036
H22 -3.138 -1.415 2.346
H23 -3.235 0.376 2.088
H24 -4.168 -0.623 0.929

CC(C)C=C=CCc1ccco1

Relaxed:
Positions:
C1 -2.093 0.437 -0.634
C2 -2.515 -1.021 -0.543
C3 -3.334 -1.279 0.720
C4 -1.338 -1.967 -0.587
C5 -0.089 -1.595 -0.706
C6 1.150 -1.188 -0.804
C7 1.998 -0.822 0.392
C8 2.360 0.620 0.393
C9 1.981 1.676 1.155
C10 2.651 2.824 0.619
C11 3.381 2.375 -0.428
O12 3.217 1.032 -0.584
H13 -1.459 0.704 0.212
H14 -1.528 0.633 -1.544
H15 -2.968 1.085 -0.624
H16 -3.148 -1.256 -1.406
H17 -4.227 -0.655 0.734
H18 -3.646 -2.322 0.783
H19 -2.742 -1.049 1.606
H20 -1.560 -3.026 -0.500
H21 1.602 -1.074 -1.782
H22 2.911 -1.422 0.392
H23 1.454 -1.042 1.308
H24 1.308 1.639 1.994
H25 2.596 3.840 0.967
H26 4.041 2.852 -1.129

0.510 eV higher:
Positions:
C1 -2.095 0.439 -0.634
C2 -2.536 -1.030 -0.518
C3 -3.287 -1.295 0.692
C4 -1.348 -1.950 -0.619
C5 -0.084 -1.581 -0.719
C6 1.162 -1.208 -0.822
C7 1.977 -0.784 0.399
C8 2.360 0.587 0.410
C9 1.997 1.689 1.165
C10 2.651 2.835 0.605
C11 3.380 2.411 -0.436
O12 3.221 1.034 -0.602
H13 -1.455 0.664 0.206
H14 -1.545 0.632 -1.525
H15 -3.005 1.096 -0.617
H16 -3.135 -1.244 -1.380
H17 -4.226 -0.652 0.727
H18 -3.656 -2.337 0.798
H19 -2.738 -1.018 1.614
H20 -1.600 -3.028 -0.506
H21 1.574 -1.084 -1.799
H22 2.934 -1.445 0.388
H23 1.414 -1.035 1.295
H24 1.342 1.633 1.989
H25 2.603 3.844 0.944
H26 3.999 2.864 -1.144

O=C(O)CSC(=O)Cc1ccncc1

Relaxed:
Positions:
O1 3.452 2.189 3.266
C2 2.686 2.103 2.348
O3 2.930 2.674 1.163
C4 1.371 1.348 2.450
S5 1.395 -0.232 1.573
C6 1.046 0.307 -0.061
O7 0.981 1.475 -0.388
C8 0.787 -0.829 -1.027
C9 -0.700 -1.042 -1.167
C10 -1.483 -0.161 -1.905
C11 -2.851 -0.386 -1.984
N12 -3.473 -1.407 -1.389
C13 -2.714 -2.244 -0.680
C14 -1.338 -2.105 -0.537
H15 2.208 2.467 0.545
H16 1.195 1.106 3.494
H17 0.543 1.935 2.054
H18 1.226 -0.546 -1.982
H19 1.266 -1.739 -0.667
H20 -1.039 0.688 -2.407
H21 -3.480 0.284 -2.555
H22 -3.228 -3.067 -0.202
H23 -0.778 -2.817 0.054

4.657 eV higher:
Positions:
O1 3.437 2.152 3.273
C2 2.655 2.096 2.356
O3 2.995 2.619 1.053
C4 1.432 1.212 2.400
S5 1.432 -0.316 1.682
C6 1.066 0.331 -0.158
O7 0.984 1.388 -0.240
C8 0.818 -0.814 -0.991
C9 -0.651 -1.145 -1.192
C10 -1.570 -0.228 -1.903
C11 -2.831 -0.415 -1.969
N12 -3.458 -1.418 -1.478
C13 -2.766 -2.185 -0.639
C14 -1.347 -2.054 -0.634
H15 2.092 2.380 0.394
H16 1.245 1.246 3.540
H17 0.646 1.863 2.044
H18 1.245 -0.486 -1.951
H19 1.377 -1.744 -0.775
H20 -0.991 0.663 -2.331
H21 -3.488 0.321 -2.362
H22 -3.200 -3.088 -0.118
H23 -0.806 -2.860 0.146

C/C=C/c1cccc(C2CCC2)c1

0.984 eV higher:
Positions:
C1 -1.215 0.934 4.720
C2 -1.493 0.291 3.400
C3 -0.637 0.288 2.373
C4 -0.852 -0.326 1.057
C5 -1.918 -1.192 0.786
C6 -2.073 -1.734 -0.480
C7 -1.169 -1.428 -1.496
C8 -0.094 -0.577 -1.253
C9 0.879 -0.241 -2.339
C10 2.403 -0.378 -2.088
C11 2.617 0.877 -2.963
C12 1.140 1.244 -2.706
C13 0.047 -0.039 0.029
H14 -1.247 0.200 5.527
H15 -0.233 1.406 4.727
H16 -1.962 1.693 4.950
H17 -2.460 -0.190 3.291
H18 0.316 0.795 2.499
H19 -2.618 -1.451 1.566
H20 -2.898 -2.404 -0.679
H21 -1.296 -1.859 -2.480
H22 0.614 -0.791 -3.244
H23 3.022 -1.588 -2.477
H24 2.640 -0.175 -1.044
H25 3.379 1.588 -2.653
H26 2.783 0.608 -4.005
H27 1.038 1.877 -1.825
H28 0.558 1.668 -3.520
H29 0.875 0.627 0.239

Relaxed:
Positions:
C1 -1.215 0.934 4.720
C2 -1.493 0.291 3.400
C3 -0.637 0.288 2.373
C4 -0.852 -0.326 1.057
C5 -1.918 -1.192 0.786
C6 -2.073 -1.734 -0.480
C7 -1.169 -1.428 -1.496
C8 -0.094 -0.577 -1.253
C9 0.879 -0.241 -2.339
C10 2.403 -0.378 -2.088
C11 2.617 0.877 -2.963
C12 1.140 1.244 -2.706
C13 0.047 -0.039 0.029
H14 -1.247 0.200 5.527
H15 -0.233 1.406 4.727
H16 -1.962 1.693 4.950
H17 -2.460 -0.190 3.291
H18 0.316 0.795 2.499
H19 -2.618 -1.451 1.566
H20 -2.898 -2.404 -0.679
H21 -1.296 -1.859 -2.480
H22 0.614 -0.791 -3.244
H23 2.879 -1.309 -2.387
H24 2.640 -0.175 -1.044
H25 3.379 1.588 -2.653
H26 2.783 0.608 -4.005
H27 1.038 1.877 -1.825
H28 0.558 1.668 -3.520
H29 0.875 0.627 0.239

O=CCCCC(F)(F)F

Relaxed:
Positions:
O1 -2.217 1.129 0.392
C2 -2.358 0.044 -0.116
C3 -1.257 -0.727 -0.792
C4 0.104 -0.053 -0.737
C5 0.679 -0.041 0.673
C6 2.055 0.559 0.725
F7 2.068 1.828 0.302
F8 2.926 -0.116 -0.041
F9 2.544 0.551 1.971
H10 -3.347 -0.446 -0.118
H11 -1.576 -0.882 -1.826
H12 -1.231 -1.726 -0.344
H13 0.014 0.971 -1.099
H14 0.788 -0.578 -1.404
H15 0.048 0.540 1.342
H16 0.763 -1.053 1.069

1.495 eV higher:
Positions:
O1 -2.217 1.129 0.392
C2 -2.358 0.044 -0.116
C3 -1.257 -0.727 -0.792
C4 0.104 -0.053 -0.737
C5 0.679 -0.041 0.673
C6 2.055 0.559 0.725
F7 2.068 1.828 0.302
F8 2.926 -0.116 -0.041
F9 2.690 0.548 2.346
H10 -3.347 -0.446 -0.118
H11 -1.576 -0.882 -1.826
H12 -1.231 -1.726 -0.344
H13 0.014 0.971 -1.099
H14 0.788 -0.578 -1.404
H15 0.048 0.540 1.342
H16 0.763 -1.053 1.069

CC(C)(C)C1=C[C@@H](CC(=O)O)C1

3.016 eV higher:
Positions:
C1 -2.025 -1.672 0.893
C2 -1.768 -0.556 -0.176
C3 -1.682 -1.306 -1.665
C4 -2.905 0.431 -0.251
C5 -0.559 0.177 0.015
C6 0.492 0.113 1.011
C7 1.306 1.231 0.387
C8 2.698 0.846 -0.150
C9 3.668 0.441 0.998
O10 3.418 0.476 2.071
O11 4.872 0.097 0.594
C12 0.166 1.269 -0.735
H13 -2.021 -1.185 1.776
H14 -2.954 -2.166 0.607
H15 -1.135 -2.383 0.736
H16 -0.949 -1.994 -1.589
H17 -2.636 -1.776 -1.828
H18 -1.524 -0.460 -2.337
H19 -3.035 0.846 0.802
H20 -3.806 -0.034 -0.424
H21 -2.732 1.247 -0.913
H22 0.627 -0.595 1.804
H23 1.283 2.150 1.110
H24 2.649 0.019 -0.808
H25 3.077 1.675 -0.657
H26 5.408 -0.004 1.245
H27 0.524 1.068 -1.647
H28 -0.465 2.334 -0.678

Relaxed:
Positions:
C1 -1.995 -1.653 0.824
C2 -1.768 -0.578 -0.234
C3 -1.690 -1.222 -1.621
C4 -2.924 0.427 -0.210
C5 -0.489 0.144 0.042
C6 0.469 0.060 0.981
C7 1.294 1.190 0.403
C8 2.667 0.826 -0.122
C9 3.628 0.467 0.976
O10 3.388 0.473 2.155
O11 4.838 0.123 0.485
C12 0.182 1.297 -0.689
H13 -2.050 -1.211 1.819
H14 -2.929 -2.182 0.634
H15 -1.183 -2.380 0.819
H16 -0.876 -1.945 -1.666
H17 -2.623 -1.740 -1.849
H18 -1.524 -0.470 -2.392
H19 -3.014 0.890 0.773
H20 -3.864 -0.076 -0.441
H21 -2.772 1.215 -0.948
H22 0.620 -0.565 1.848
H23 1.358 2.067 1.047
H24 2.605 -0.028 -0.800
H25 3.108 1.645 -0.694
H26 5.386 -0.090 1.251
H27 0.523 1.079 -1.702
H28 -0.367 2.238 -0.692